Bonds broken and formed (computed, gas phase, 298.15 K, bond dissociation enthalpies in kJ/mol, ±1.9 kJ/mol)

CC=C=CCC#N + hydrogen sulfide (S) -> methanethiol (CS) + C=C=CCC#N
Broken: C-C in CC=C=CCC#N 336.9, S-H in hydrogen sulfide (S) 380.5
Formed: C-S in methanethiol (CS) 311.1, C-H in C=C=CCC#N 379.1
ΔH = 717.4 - 690.2 = 27.2 kJ/mol